Calculated bond dissociation enthalpy by substituent (isolated molecules, 298.15 K, machine-learned potential, ±0.5 kcal/mol)

| substituent | molecule | product | bond dissociation enthalpy (kcal/mol) |
| --- | --- | --- | --- |
| 2-furyl | O=C(O)CC(=O)Oc1ccco1 | O=[C]CC(=O)O + [O]c1ccco1 | 55.3 |
| propynyl | CC#COC(=O)CC(=O)O | CC#C[O] + O=[C]CC(=O)O | 59.0 |
| 2-thienyl | O=C(O)CC(=O)Oc1cccs1 | O=[C]CC(=O)O + [O]c1cccs1 | 59.9 |
| dimethylamino | CN(C)OC(=O)CC(=O)O | CN(C)[O] + O=[C]CC(=O)O | 67.4 |
| acetamido | CC(=O)NOC(=O)CC(=O)O | CC(=O)N[O] + O=[C]CC(=O)O | 68.4 |
| 4-aminophenyl | Nc1ccc(OC(=O)CC(=O)O)cc1 | Nc1ccc([O])cc1 + O=[C]CC(=O)O | 71.2 |
| amino | NOC(=O)CC(=O)O | N[O] + O=[C]CC(=O)O | 71.5 |
| 4-methoxyphenyl | COc1ccc(OC(=O)CC(=O)O)cc1 | COc1ccc([O])cc1 + O=[C]CC(=O)O | 73.4 |
| 4-fluorophenyl | O=C(O)CC(=O)Oc1ccc(F)cc1 | O=[C]CC(=O)O + [O]c1ccc(F)cc1 | 76.0 |
| phenyl | O=C(O)CC(=O)Oc1ccccc1 | O=[C]CC(=O)O + [O]c1ccccc1 | 77.0 |
| 4-(trifluoromethyl)phenyl | O=C(O)CC(=O)Oc1ccc(C(F)(F)F)cc1 | O=[C]CC(=O)O + [O]c1ccc(C(F)(F)F)cc1 | 78.7 |
| 4-nitrophenyl | O=C(O)CC(=O)Oc1ccc([N+](=O)[O-])cc1 | O=[C]CC(=O)O + [O]c1ccc([N+](=O)[O-])cc1 | 78.9 |
| trifluoromethoxy | O=C(O)CC(=O)OOC(F)(F)F | O=[C]CC(=O)O + [O]OC(F)(F)F | 81.3 |
| hydroxy | O=C(O)CC(=O)OO | O=[C]CC(=O)O + [O]O | 81.7 |
| 4-pyridyl | O=C(O)CC(=O)Oc1ccncc1 | O=[C]CC(=O)O + [O]c1ccncc1 | 81.8 |
| chloro | O=C(O)CC(=O)OCl | O=[C]CC(=O)O + [O]Cl | 84.6 |
| bromo | O=C(O)CC(=O)OBr | O=[C]CC(=O)O + [O]Br | 88.0 |
| fluoro | O=C(O)CC(=O)OF | O=[C]CC(=O)O + [O]F | 88.5 |
| oxiranyl | O=C(O)CC(=O)OC1CO1 | O=[C]CC(=O)O + [O]C1CO1 | 89.8 |
| carbamoyl | NC(=O)OC(=O)CC(=O)O | NC([O])=O + O=[C]CC(=O)O | 92.3 |
| carboxy | O=C(O)CC(=O)OC(=O)O | O=[C]CC(=O)O + [O]C(=O)O | 92.4 |
| methylsulfonyl | CS(=O)(=O)OC(=O)CC(=O)O | CS([O])(=O)=O + O=[C]CC(=O)O | 92.5 |
| formyl | O=COC(=O)CC(=O)O | [O]C=O + O=[C]CC(=O)O | 94.2 |
| fluoromethyl | O=C(O)CC(=O)OCF | O=[C]CC(=O)O + [O]CF | 94.7 |
| chloromethyl | O=C(O)CC(=O)OCCl | O=[C]CC(=O)O + [O]CCl | 96.6 |
| hydroxymethyl | O=C(O)CC(=O)OCO | O=[C]CC(=O)O + [O]CO | 99.4 |
| cyclobutyl | O=C(O)CC(=O)OC1CCC1 | O=[C]CC(=O)O + [O]C1CCC1 | 99.9 |
| 2-oxopropyl | CC(=O)COC(=O)CC(=O)O | CC(=O)C[O] + O=[C]CC(=O)O | 100.2 |
| propargyl | C#CCOC(=O)CC(=O)O | C#CC[O] + O=[C]CC(=O)O | 100.5 |
| aminomethyl | NCOC(=O)CC(=O)O | NC[O] + O=[C]CC(=O)O | 100.6 |
| benzyl | O=C(O)CC(=O)OCc1ccccc1 | O=[C]CC(=O)O + [O]Cc1ccccc1 | 101.2 |
| methyl | COC(=O)CC(=O)O | C[O] + O=[C]CC(=O)O | 101.2 |
| difluoromethyl | O=C(O)CC(=O)OC(F)F | O=[C]CC(=O)O + [O]C(F)F | 101.5 |
| carboxymethyl | O=C(O)COC(=O)CC(=O)O | [O]CC(=O)O + O=[C]CC(=O)O | 101.7 |
| 2-hydroxyethyl | O=C(O)CC(=O)OCCO | O=[C]CC(=O)O + [O]CCO | 102.6 |
| trifluoromethyl | O=C(O)CC(=O)OC(F)(F)F | O=[C]CC(=O)O + [O]C(F)(F)F | 102.7 |
| isopropyl | CC(C)OC(=O)CC(=O)O | CC(C)[O] + O=[C]CC(=O)O | 102.8 |
| dihydroxyboryl | O=C(O)CC(=O)OB(O)O | O=[C]CC(=O)O + [O]B(O)O | 108.3 |
| H | O=C(O)CC(=O)O | O=[C]CC(=O)O + [OH] | 109.6 |
| silyl | O=C(O)CC(=O)O[SiH3] | O=[C]CC(=O)O + [O][SiH3] | 110.3 |